Reaction energies (calculated, gas phase, 298.15 K, machine-learned potential, ±0.8 kcal/mol):

reaction                                                                                               type                                             reaction enthalpy (kcal/mol)
O=[N+]([O-])c1ccc(Cc2ccccc2)[nH]1 + 3 [H][H] → Nc1ccc(Cc2ccccc2)[nH]1 + 2 O                            reduction of the nitro group with hydrogen       -105.0
O=[N+]([O-])c1ccc(Cc2ccccc2)[nH]1 + O[N+](=O)[O-] → O=[N+]([O-])c1ccc(Cc2ccccc2[N+](=O)[O-])[nH]1 + O  nitration of the aromatic ring with nitric acid  -29.3
O=[N+]([O-])c1ccc(Cc2ccccc2)[nH]1 + ClCl → O=[N+]([O-])c1ccc(C(Cl)c2ccccc2)[nH]1 + Cl                  chlorination of a saturated carbon               -26.9
O=[N+]([O-])c1ccc(Cc2ccccc2)[nH]1 + ClCl → O=[N+]([O-])c1cc(Cl)c(Cc2ccccc2)[nH]1 + Cl                  chlorination of the aromatic ring                -27.1
CC(=O)OCC(O)Cc1ccccc1 + O[N+](=O)[O-] → CC(=O)OCC(O)Cc1ccc([N+](=O)[O-])cc1 + O                        nitration of the aromatic ring with nitric acid  -30.6
CC(=O)OCC(O)Cc1ccccc1 + ClCl → CC(=O)OCC(O)Cc1ccccc1Cl + Cl                                            chlorination of the aromatic ring                -29.2
CC(=O)OCC(O)Cc1ccccc1 + ClCl → CC(=O)OCC(O)Cc1cccc(Cl)c1 + Cl                                          chlorination of the aromatic ring                -29.3
CC(=O)OCC(O)Cc1ccccc1 + ClCl → O=C(CCl)OCC(O)Cc1ccccc1 + Cl                                            chlorination of a saturated carbon               -22.7
CCCCCCF + C → CCC + CCCCF                                                                              exchange of groups with methane                  2.7
CCCCCCF + ClCl → CCC(Cl)CCCF + Cl                                                                      chlorination of a saturated carbon               -32.5
CCCCCCF + ClCl → CCCCCC(F)Cl + Cl                                                                      chlorination of a saturated carbon               -31.7
CCCCCCF + C → CCCC + CCCF                                                                              exchange of groups with methane                  2.6